## Effects of one substituent (computed, gas phase, 298.15 K, ±1.9 kJ/mol)

### Bond dissociation enthalpy

substituent,molecule,product,bond dissociation enthalpy (kJ/mol)
amino,C=C(C)C(O)(C#N)CN,C=C(C)C(O)(C#N)[CH]N + [H],398
hydroxy,C=C(C)C(O)(C#N)CO,C=C(C)C(O)(C#N)[CH]O + [H],408
dimethylphosphino,C=C(C)C(O)(C#N)CP(C)C,C=C(C)C(O)(C#N)[CH]P(C)C + [H],409
silyl,C=C(C)C(O)(C#N)C[SiH3],C=C(C)C(O)(C#N)[CH][SiH3] + [H],415
benzyl,C=C(C)C(O)(C#N)CCc1ccccc1,C=C(C)C(O)(C#N)[CH]Cc1ccccc1 + [H],420
ethyl,C=C(C)C(O)(C#N)CCC,C=C(C)C(O)(C#N)[CH]CC + [H],421
hydroxymethyl,C=C(C)C(O)(C#N)CCO,C=C(C)C(O)(C#N)[CH]CO + [H],424
methylsulfonyl,C=C(C)C(O)(C#N)CS(C)(=O)=O,C=C(C)C(O)(C#N)[CH]S(C)(=O)=O + [H],429
H,C=C(C)C(C)(O)C#N,[CH2]C(O)(C#N)C(=C)C + [H],436

substituent,molecule,product,bond dissociation enthalpy (kJ/mol)
ethynyl,C#CCC#CCSC,C#C[CH]C#CCSC + [H],335
acetamido,CSCC#CCNC(C)=O,CSCC#C[CH]NC(C)=O + [H],343
methylthio,CSCC#CCSC,CS[CH]C#CCSC + [H],344
methoxy,COCC#CCSC,CO[CH]C#CCSC + [H],356
carbamoyl,CSCC#CCC(N)=O,CSCC#C[CH]C(N)=O + [H],360
nitro,CSCC#CC[N+](=O)[O-],CSCC#C[CH][N+](=O)[O-] + [H],362
chloro,CSCC#CCCl,CSCC#C[CH]Cl + [H],363
acetoxy,CSCC#CCOC(C)=O,CSCC#C[CH]OC(C)=O + [H],367
fluoro,CSCC#CCF,CSCC#C[CH]F + [H],370
benzyl,CSCC#CCCc1ccccc1,CSCC#C[CH]Cc1ccccc1 + [H],373
ethyl,CCCC#CCSC,CC[CH]C#CCSC + [H],373
tert-butyl,CSCC#CCC(C)(C)C,CSCC#C[CH]C(C)(C)C + [H],375

### Deprotonation enthalpy

substituent,molecule,product,deprotonation enthalpy (kJ/mol)
nitro,COCNC[N+](=O)[O-],COCN[CH-][N+](=O)[O-],1486
formyl,COCNCC=O,COCN[CH-]C=O,1500
acetyl,COCNCC(C)=O,COCN[CH-]C(C)=O,1515
methylsulfonyl,COCNCS(C)(=O)=O,COCN[CH-]S(C)(=O)=O,1527
carboxy,COCNCC(=O)O,COCN[CH-]C(=O)O,1527
methoxycarbonyl,COCNCC(=O)OC,COCN[CH-]C(=O)OC,1545
cyano,COCNCC#N,COCN[CH-]C#N,1552
carbamoyl,COCNCC(N)=O,COCN[CH-]C(N)=O,1565